Bond dissociation enthalpies (computed, isolated molecules, 298.15 K, ±0.02 eV):

**N#CN1CC(C2CC2)CC1=O**

bond: radicals formed | bond dissociation enthalpy (eV)
- C-N: [C]#N + O=C1CC(C2CC2)C[N]1 | 5.068
- C-C: N#CN1C[CH]CC1=O + [CH]1CC1 | 4.240
- C-H: N#CN1[CH]C(C2CC2)CC1=O + hydrogen atom, [H] | 4.168
- C-H: N#CN1C[C](C2CC2)CC1=O + hydrogen atom, [H] | 4.125
- C-H: N#CN1CC([C]2CC2)CC1=O + hydrogen atom, [H] | 4.643
- C-H: N#CN1CC(C2[CH]C2)CC1=O + hydrogen atom, [H] | 4.737
- C-H: N#CN1CC(C2CC2)[CH]C1=O + hydrogen atom, [H] | 4.129

**N#CN1CC(C=O)CC1=O**

- C-N: [C]#N + O=CC1C[N]C(=O)C1 | 5.021
- C-C: N#CN1C[CH]CC1=O + formyl radical, [CH]=O | 3.453
- C-H: N#CN1[CH]C(C=O)CC1=O + hydrogen atom, [H] | 4.121
- C-H: N#CN1C[C](C=O)CC1=O + hydrogen atom, [H] | 3.832
- C-H: N#CN1CC([C]=O)CC1=O + hydrogen atom, [H] | 3.926
- C-H: N#CN1CC(C=O)[CH]C1=O + hydrogen atom, [H] | 4.123

**N#CN1CC(CN)CC1=O**

- C-N: [C]#N + NCC1C[N]C(=O)C1 | 5.080
- C-C: N#CN1C[CH]CC1=O + [CH2]N | 3.558
- C-N: [CH2]C1CC(=O)N(C#N)C1 + amino radical, [NH2] | 3.772
- C-H: N#CN1[CH]C(CN)CC1=O + hydrogen atom, [H] | 4.170
- C-H: N#CN1C[C](CN)CC1=O + hydrogen atom, [H] | 4.224
- C-H: N#CN1CC([CH]N)CC1=O + hydrogen atom, [H] | 4.014
- N-H: N#CN1CC(C[NH])CC1=O + hydrogen atom, [H] | 4.339
- C-H: N#CN1CC(CN)[CH]C1=O + hydrogen atom, [H] | 4.129